## Bond dissociation enthalpies, computed (isolated molecules, 298.15 K, ±0.5 kcal/mol)

### CSC1COC(C(N)=O)C1

| bond | radicals formed | bond dissociation enthalpy (kcal/mol) |
| --- | --- | --- |
| C-S | C[S] + NC(=O)C1C[CH]CO1 | 71.9 |
| C-S | methyl radical ([CH3]) + NC(=O)C1CC([S])CO1 | 75.1 |
| C-C | CSC1C[CH]OC1 + N[C]=O | 85.3 |
| C-H | CSC1CO[C](C(N)=O)C1 + hydrogen atom ([H]) | 87.3 |
| C-H | CS[C]1COC(C(N)=O)C1 + hydrogen atom ([H]) | 92.7 |
| C-H | CSC1[CH]OC(C(N)=O)C1 + hydrogen atom ([H]) | 93.8 |
| C-H | [CH2]SC1COC(C(N)=O)C1 + hydrogen atom ([H]) | 94.8 |
| C-H | CSC1[CH]C(C(N)=O)OC1 + hydrogen atom ([H]) | 98.2 |
| C-N | CSC1COC([C]=O)C1 + amino radical ([NH2]) | 103.1 |
| N-H | CSC1COC(C([NH])=O)C1 + hydrogen atom ([H]) | 115.0 |

### CN(C)c1cnccn1

| bond | radicals formed | bond dissociation enthalpy (kcal/mol) |
| --- | --- | --- |
| C-N | methyl radical ([CH3]) + C[N]c1cnccn1 | 73.9 |
| C-H | [CH2]N(C)c1cnccn1 + hydrogen atom ([H]) | 90.8 |
| C-N | C[N]C + [c]1cnccn1 | 96.3 |
| C-H | CN(C)c1[c]nccn1 + hydrogen atom ([H]) | 103.7 |
| C-H | CN(C)c1cnc[c]n1 + hydrogen atom ([H]) | 106.8 |
| C-H | CN(C)c1cn[c]cn1 + hydrogen atom ([H]) | 109.2 |